**Isomers (computed, isolated molecules, 298.15 K)**

C11H18FN5O2 (±0.013 eV)

isomer,enthalpy above the lowest of these (eV)
C[C@H]1NCO[C@H]2[C@@H](OCn3cnnn3)CCC[C@@]12F,0.001
C[C@H]1NCO[C@H]2[C@H](OCn3cnnn3)CCC[C@@]12F,0.358
C[C@H]1NCO[C@@H]2[C@@H](OCn3cnnn3)CCC[C@]12F,0.244
C[C@H]1NCO[C@H]2[C@H](OCn3cnnn3)CCC[C@]12F,0.000

C13H16N2O (±0.03 eV)

isomer,enthalpy above the lowest of these (eV)
CN(CCc1ccccc1)C(=O)CCC#N,0.000
CC#CCC(=O)N(C)Cc1ccc(N)cc1,1.387
Nc1ccc(CC(=O)/N=C\C2CCC2)cc1,1.031

C13H17NO (±0.011 eV)

isomer,enthalpy above the lowest of these (eV)
c1ccc2c(c1)CC[C@H]1NCCCO[C@H]21,0.011
c1ccc2c(c1)CC[C@H]1NCCCO[C@@H]21,0.000

C8H14S (±0.008 eV)

isomer,enthalpy above the lowest of these (eV)
C=C[C@H]1CCC[C@@H]1SC,0.000
C=C[C@H]1CCC[C@H]1SC,0.026

C7H7F2NO (±0.02 eV)

isomer,enthalpy above the lowest of these (eV)
C#CC[C@H]1C(=O)N[C@@H]1C(F)F,0.261
FC(F)[C@H]1N[C@@H]1c1ccco1,0.000

C6H13NO2Si (±0.009 eV)

isomer,enthalpy above the lowest of these (eV)
CC(=O)O/C=C\N(C)C[SiH3],0.024
CC(=O)O/C=C/N(C)C[SiH3],0.000

C13H21N5O2S2 (±0.014 eV)

isomer,enthalpy above the lowest of these (eV)
C[C@H](CC(=O)[C@@H]1C[C@H]2SCNC[C@H]2CN1)[C@H](O)c1nnns1,0.230
C[C@H](CC(=O)[C@H]1C[C@@H]2SCNC[C@@H]2CN1)[C@H](O)c1nnns1,0.095
C[C@H](CC(=O)[C@@H]1C[C@H]2SCNC[C@H]2CN1)[C@@H](O)c1nnns1,0.297
C[C@H](CC(=O)[C@H]1C[C@H]2SCNC[C@@H]2CN1)[C@@H](O)c1nnns1,0.000

C10H18FN5O (±0.012 eV)

isomer,enthalpy above the lowest of these (eV)
CC(C)[C@](C)(C/C=N/O)Nc1nnn(C)c1F,0.000
CC(C)[C@](C)(C/C=N\O)Nc1nnn(C)c1F,0.016